**Bond strengths, computed (isolated molecules, 298.15 K, some bonds left out, ±3 kJ/mol)**

CC(=O)c1cccc(S(=O)(=O)NC[N+](=O)[O-])c1

bond,radicals formed,bond dissociation enthalpy (kJ/mol)
C-H,CC(=O)c1cc[c]c(S(=O)(=O)NC[N+](=O)[O-])c1 + [H] (hydrogen atom),478.4
C-H,CC(=O)c1c[c]cc(S(=O)(=O)NC[N+](=O)[O-])c1 + [H] (hydrogen atom),475.3
C-H,CC(=O)c1[c]c(S(=O)(=O)NC[N+](=O)[O-])ccc1 + [H] (hydrogen atom),472.0
C-H,CC(=O)c1[c]ccc(S(=O)(=O)NC[N+](=O)[O-])c1 + [H] (hydrogen atom),471.9
N-H,CC(=O)c1cccc(S(=O)(=O)[N]C[N+](=O)[O-])c1 + [H] (hydrogen atom),451.0
C-C,C[C]=O (acetyl radical) + O=[N+]([O-])CNS(=O)(=O)c1c[c]ccc1,410.3
C-H,[CH2]C(=O)c1cccc(S(=O)(=O)NC[N+](=O)[O-])c1 + [H] (hydrogen atom),401.9
C-H,CC(=O)c1cccc(S(=O)(=O)N[CH][N+](=O)[O-])c1 + [H] (hydrogen atom),379.6
C-N,CC(=O)c1cccc(S([NH])(=O)=O)c1 + [CH2][N+](=O)[O-],378.2
C-S,CC(=O)c1c[c]ccc1 + O=[N+]([O-])CN[S](=O)=O,362.3
C-C,[CH3] (methyl radical) + O=[C]c1cccc(S(=O)(=O)NC[N+](=O)[O-])c1,361.2
N-S,CC(=O)c1cccc([S](=O)=O)c1 + [NH]C[N+](=O)[O-],308.0
C-N,[CH2]NS(=O)(=O)c1cccc(C(C)=O)c1 + O=[N+][O-],238.4

C(=Cc1cccc(-c2ccccc2)c1)CC1CC1

bond,radicals formed,bond dissociation enthalpy (kJ/mol)
C-C,[c]1cccc(C=CCC2CC2)c1 + [c]1ccccc1 (phenyl radical),493.2
C-C,[CH]=CCC1CC1 + [c]1cccc(-c2ccccc2)c1,488.6
C-H,[c]1ccc(-c2cccc(C=CCC3CC3)c2)cc1 + [H] (hydrogen atom),472.4
C-H,[c]1ccc(C=CCC2CC2)cc1-c1ccccc1 + [H] (hydrogen atom),472.2
C-H,[c]1cccc(-c2cccc(C=CCC3CC3)c2)c1 + [H] (hydrogen atom),470.7
C-H,[c]1ccccc1-c1cccc(C=CCC2CC2)c1 + [H] (hydrogen atom),470.6
C-H,[c]1cc(C=CCC2CC2)cc(-c2ccccc2)c1 + [H] (hydrogen atom),470.6
C-H,[c]1ccc(-c2ccccc2)cc1C=CCC1CC1 + [H] (hydrogen atom),470.0
C-H,[c]1c(C=CCC2CC2)cccc1-c1ccccc1 + [H] (hydrogen atom),468.1
C-H,[CH]1CC1CC=Cc1cccc(-c2ccccc2)c1 + [H] (hydrogen atom),455.2
C-H,[C](=Cc1cccc(-c2ccccc2)c1)CC1CC1 + [H] (hydrogen atom),452.9
C-H,C(=Cc1cccc(-c2ccccc2)c1)C[C]1CC1 + [H] (hydrogen atom),446.6
C-H,[C](=CCC1CC1)c1cccc(-c2ccccc2)c1 + [H] (hydrogen atom),436.0
C-C,[CH]=Cc1cccc(-c2ccccc2)c1 + [CH2]C1CC1,415.4
C-C,[CH2]C=Cc1cccc(-c2ccccc2)c1 + [CH]1CC1,332.8
C-H,[CH](C=Cc1cccc(-c2ccccc2)c1)C1CC1 + [H] (hydrogen atom),332.0

CN(C)c1ccc(CO)[nH]1

bond,radicals formed,bond dissociation enthalpy (kJ/mol)
C-H,CN(C)c1[c]cc(CO)[nH]1 + [H] (hydrogen atom),500.1
C-H,CN(C)c1c[c]c(CO)[nH]1 + [H] (hydrogen atom),497.5
C-C,CN(C)c1cc[c][nH]1 + [CH2]O,451.5
O-H,CN(C)c1ccc(C[O])[nH]1 + [H] (hydrogen atom),441.2
C-N,C[N]C + OCc1cc[c][nH]1,423.5
C-H,[CH2]N(C)c1ccc(CO)[nH]1 + [H] (hydrogen atom),381.2
C-H,CN(C)c1ccc([CH]O)[nH]1 + [H] (hydrogen atom),349.8
C-O,[CH2]c1ccc(N(C)C)[nH]1 + [OH] (hydroxyl radical),329.8
N-H,CN(C)C1=CC=C(CO)[N]1 + [H] (hydrogen atom),311.6
C-N,[CH3] (methyl radical) + C[N]c1ccc(CO)[nH]1,253.2

CCOC1CCCCN(CNc2ncco2)C(Cl)(OC)C1

bond,radicals formed,bond dissociation enthalpy (kJ/mol)
C-H,CCOC1CCCCN(CNc2nc[c]o2)C(Cl)(OC)C1 + [H] (hydrogen atom),509.7
C-H,CCOC1CCCCN(CNc2n[c]co2)C(Cl)(OC)C1 + [H] (hydrogen atom),496.6
C-N,CCOC1CCCCN(C[NH])C(Cl)(OC)C1 + [c]1ncco1,481.3
C-H,[CH2]COC1CCCCN(CNc2ncco2)C(Cl)(OC)C1 + [H] (hydrogen atom),429.1
C-H,CCOC1CC[CH]CN(CNc2ncco2)C(Cl)(OC)C1 + [H] (hydrogen atom),418.1
C-H,CCOC1[CH]C(Cl)(OC)N(CNc2ncco2)CCCC1 + [H] (hydrogen atom),417.9
C-H,[CH2]OC1(Cl)CC(OCC)CCCCN1CNc1ncco1 + [H] (hydrogen atom),411.9
C-H,CCOC1CCC[CH]N(CNc2ncco2)C(Cl)(OC)C1 + [H] (hydrogen atom),405.5
C-H,CCOC1C[CH]CCN(CNc2ncco2)C(Cl)(OC)C1 + [H] (hydrogen atom),404.5
C-H,CCOC1[CH]CCCN(CNc2ncco2)C(Cl)(OC)C1 + [H] (hydrogen atom),400.9
C-H,CCOC1CCCCN([CH]Nc2ncco2)C(Cl)(OC)C1 + [H] (hydrogen atom),398.9
C-H,CCO[C]1CCCCN(CNc2ncco2)C(Cl)(OC)C1 + [H] (hydrogen atom),398.1
C-H,C[CH]OC1CCCCN(CNc2ncco2)C(Cl)(OC)C1 + [H] (hydrogen atom),394.7
N-H,CCOC1CCCCN(C[N]c2ncco2)C(Cl)(OC)C1 + [H] (hydrogen atom),380.7
C-O,CCOC1CCCCN(CNc2ncco2)[C](Cl)C1 + C[O] (methoxy radical),363.2
C-C,[CH3] (methyl radical) + [CH2]OC1CCCCN(CNc2ncco2)C(Cl)(OC)C1,361.8
C-O,[CH2]C (ethyl radical) + COC1(Cl)CC([O])CCCCN1CNc1ncco1,361.4
C-O,CC[O] + COC1(Cl)C[CH]CCCCN1CNc1ncco1,354.1
C-Cl,CCOC1CCCCN(CNc2ncco2)[C](OC)C1 + [Cl] (chlorine atom),349.6
C-N,CCOC1CCCC[N]C(Cl)(OC)C1 + [CH2]Nc1ncco1,338.2
C-N,[CH2]N1CCCCC(OCC)CC1(Cl)OC + [NH]c1ncco1,291.7